## Isomers (calculated, gas phase, 298.15 K)

### C11H11F3O (±3 kJ/mol)

isomer: enthalpy above the lowest of these (kJ/mol)
C/C=C(\O)Cc1ccc(C(F)(F)F)cc1: 0
C/C(=C\OC(F)(F)F)c1ccc(C)cc1: 3
C/C(=C/Cc1ccccc1)OC(F)(F)F: 14
C/C(=C\c1ccc(C(F)(F)F)cc1)CO: 20
CO/C(C)=C/c1ccc(C(F)(F)F)cc1: 36
COc1ccc(/C(C)=C/C(F)(F)F)cc1: 47

### C10H9NO2 (±1 kJ/mol)

C=CO[C@H](/C=C/C#N)c1ccco1: 0
C=CO[C@H](/C=C\C#N)c1ccco1: 0

### C5H5NO3 (±0.8 kJ/mol)

C#CC/C(O)=C/[N+](=O)[O-]: 0
C#CC/C(O)=C\[N+](=O)[O-]: 31

### C8H9F3OS (±1 kJ/mol)

C=C[C@H](S/C=C/C(F)(F)F)C(C)=O: 0
C=C[C@H](S/C=C\C(F)(F)F)C(C)=O: 6

### C5H8N2O3 (±1.9 kJ/mol)

NC(=O)/C=C(\O)CC(N)=O: 0
NC(=O)CCC(=O)C(N)=O: 13
NC(=O)C/C=N/CC(=O)O: 63
NCC(=O)CC(=O)C(N)=O: 95
O=CCNC(=O)NCC=O: 123
CC(=O)O[C@](N)(C#N)CO: 131
N#C[C@H](O)C(=O)OCCN: 174
CC(=O)N[C@H](CC=O)N=O: 316
NC(=O)/C(C[C@H]1CO1)=N/O: 329
CC(=O)NC/C=C/[N+](=O)[O-]: 395
N#CC[C@H](CO)C[N+](=O)[O-]: 409
O=[N+]([O-])/C=C/C=N/CCO: 505

### C10H8BrClO2 (±1 kJ/mol)

O=C(/C=C/Br)OCc1ccc(Cl)cc1: 0
O=C(/C=C\Br)OCc1ccc(Cl)cc1: 12

### C14H19OP (±3 kJ/mol)

COc1ccc([C@H]2CCC=C2P(C)C)cc1: 0
C=C[C@H](O/C=C/c1ccc(C)cc1)P(C)C: 61
C=C[C@H](O/C=C/Cc1ccccc1)P(C)C: 81
COc1ccc(/C(=C/P(C)C)C2CC2)cc1: 94
COc1ccc(/C=C(\C2CC2)P(C)C)cc1: 96

### C12H13ClO (±1 kJ/mol)

Cl[C@H]1C=CCC[C@@H]1Oc1ccccc1: 0
Cl[C@H]1C=CCC[C@H]1Oc1ccccc1: 7